Conformers (calculated, gas phase, atoms numbered as in the SMILES, hydrogens last, from a machine-learned potential, ±0.1 kcal/mol)

C=C[C@@]1(C(=O)OC)[C@@H]2CCO[C@@H]21:

conformer: shape, ΔE (kcal/mol)
1: C1-C2-C3-C4 -177°; C2-C3-C4-O5 -16°; C3-C4-O6-C7 176°, 0.00
2: C1-C2-C3-C4 113°; C2-C3-C4-O5 114°; C3-C4-O6-C7 -180°, 1.29
3: C1-C2-C3-C4 111°; C2-C3-C4-O5 -98°; C3-C4-O6-C7 -176°, 3.23
4: C1-C2-C3-C4 116°; C2-C3-C4-O5 -120°; C3-C4-O6-C7 -177°, 3.27
5: C1-C2-C3-C4 134°; C2-C3-C4-O5 93°; C3-C4-O6-C7 -5°, 5.97

C=C[C@@]1(C(=O)OC)C[C@@H]2OC[C@@H](CCNO)C[C@@H]21:

1: C1-C2-C3-C4 -123°; C2-C3-C4-O5 124°; C3-C4-O6-C7 -179°; C11-C12-C13-C14 -58°; C12-C13-C14-N15 -60°, 0.00
2: C1-C2-C3-C4 117°; C2-C3-C4-O5 109°; C3-C4-O6-C7 -180°; C11-C12-C13-C14 -76°; C12-C13-C14-N15 68°, 0.90
3: C1-C2-C3-C4 -125°; C2-C3-C4-O5 124°; C3-C4-O6-C7 -179°; C11-C12-C13-C14 -60°; C12-C13-C14-N15 -179°, 0.96
4: C1-C2-C3-C4 -125°; C2-C3-C4-O5 126°; C3-C4-O6-C7 -178°; C11-C12-C13-C14 -172°; C12-C13-C14-N15 59°, 1.55

C=C[C@@]1(C(=O)OC)C[C@@H]2OC[C@H](CCNO)C[C@@H]21:

1: C1-C2-C3-C4 -122°; C2-C3-C4-O5 123°; C3-C4-O6-C7 -179°; C11-C12-C13-C14 70°; C12-C13-C14-N15 180°, 0.00
2: C1-C2-C3-C4 -121°; C2-C3-C4-O5 124°; C3-C4-O6-C7 -179°; C11-C12-C13-C14 -57°; C12-C13-C14-N15 -174°, 0.82
3: C1-C2-C3-C4 110°; C2-C3-C4-O5 -91°; C3-C4-O6-C7 -177°; C11-C12-C13-C14 64°; C12-C13-C14-N15 57°, 1.42
4: C1-C2-C3-C4 118°; C2-C3-C4-O5 110°; C3-C4-O6-C7 -179°; C11-C12-C13-C14 -58°; C12-C13-C14-N15 -175°, 1.76
5: C1-C2-C3-C4 109°; C2-C3-C4-O5 -92°; C3-C4-O6-C7 -177°; C11-C12-C13-C14 -178°; C12-C13-C14-N15 -57°, 1.93

C=C[C@@]1(C(=O)OC)C[C@@H]2OC[C@H](CCNO)C[C@H]21:

1: C1-C2-C3-C4 -123°; C2-C3-C4-O5 126°; C3-C4-O6-C7 -179°; C11-C12-C13-C14 -177°; C12-C13-C14-N15 -53°; C8 on C9 equatorial; C13 on C12 axial; C3 on C18 equatorial, 0.00
2: C1-C2-C3-C4 79°; C2-C3-C4-O5 96°; C3-C4-O6-C7 177°; C11-C12-C13-C14 92°; C12-C13-C14-N15 -65°; C8 on C9 equatorial; C13 on C12 axial; C3 on C18 equatorial, 1.73
3: C1-C2-C3-C4 -123°; C2-C3-C4-O5 126°; C3-C4-O6-C7 -179°; C11-C12-C13-C14 176°; C12-C13-C14-N15 -57°, 1.84
4: C1-C2-C3-C4 80°; C2-C3-C4-O5 96°; C3-C4-O6-C7 177°; C11-C12-C13-C14 180°; C12-C13-C14-N15 -65°; C8 on C9 equatorial; C13 on C12 axial; C3 on C18 equatorial, 1.87

C=C[C@@]1(C(=O)OCNC)C[C@@H](O)C[C@H](O)[C@@H]1F:

1: C1-C2-C3-C4 -40°; C2-C3-C4-O5 105°; C3-C4-O6-C7 176°; C4-O6-C7-N8 -178°; O6-C7-N8-C9 82°; C2 on C3 axial; C4 on C3 equatorial; O12 on C11 axial; O15 on C14 equatorial; F17 on C16 axial, 0.00
2: C1-C2-C3-C4 122°; C2-C3-C4-O5 117°; C3-C4-O6-C7 -179°; C4-O6-C7-N8 72°; O6-C7-N8-C9 60°, 0.80
3: C1-C2-C3-C4 122°; C2-C3-C4-O5 119°; C3-C4-O6-C7 -177°; C4-O6-C7-N8 -178°; O6-C7-N8-C9 62°, 2.22
4: C1-C2-C3-C4 122°; C2-C3-C4-O5 115°; C3-C4-O6-C7 -179°; C4-O6-C7-N8 136°; O6-C7-N8-C9 -66°, 2.48
5: C1-C2-C3-C4 -117°; C2-C3-C4-O5 109°; C3-C4-O6-C7 179°; C4-O6-C7-N8 165°; O6-C7-N8-C9 -64°, 3.54

C=C[C@@]1(C(=O)OCNC)C[C@@H](O)C[C@H](O)[C@H]1F:

1: C1-C2-C3-C4 112°; C2-C3-C4-O5 -164°; C3-C4-O6-C7 175°; C4-O6-C7-N8 -71°; O6-C7-N8-C9 -58°; C2 on C3 axial; C4 on C3 equatorial; O12 on C11 axial; O15 on C14 equatorial; F17 on C16 equatorial, 0.00
2: C1-C2-C3-C4 114°; C2-C3-C4-O5 17°; C3-C4-O6-C7 -179°; C4-O6-C7-N8 -179°; O6-C7-N8-C9 -62°; C2 on C3 axial; C4 on C3 equatorial; O12 on C11 axial; O15 on C14 equatorial; F17 on C16 equatorial, 1.75
3: C1-C2-C3-C4 -40°; C2-C3-C4-O5 72°; C3-C4-O6-C7 177°; C4-O6-C7-N8 179°; O6-C7-N8-C9 78°; C2 on C3 axial; C4 on C3 equatorial; O12 on C11 axial; O15 on C14 equatorial; F17 on C16 equatorial, 2.91
4: C1-C2-C3-C4 -112°; C2-C3-C4-O5 176°; C3-C4-O6-C7 -177°; C4-O6-C7-N8 -178°; O6-C7-N8-C9 171°; C2 on C3 axial; C4 on C3 equatorial; O12 on C11 axial; O15 on C14 equatorial; F17 on C16 equatorial, 4.42
5: C1-C2-C3-C4 -128°; C2-C3-C4-O5 12°; C3-C4-O6-C7 -179°; C4-O6-C7-N8 -179°; O6-C7-N8-C9 -62°, 4.56